## Calculated electron affinities of radicals (isolated molecules, 298.15 K, machine-learned potential, ±0.5 kcal/mol)

| radical | anion | electron affinity (kcal/mol) |
| --- | --- | --- |
| CN(CC(N)=O)C(=O)[CH]N | CN(CC(N)=O)C(=O)[CH-]N | 32.0 |
| CN(CC(F)(F)F)C(=O)[CH]S | CN(CC(F)(F)F)C(=O)[CH-]S | 40.6 |
| CN(CC(N)=O)C(=O)[CH]C1CC1 | CN(CC(N)=O)C(=O)[CH-]C1CC1 | 43.1 |
| CN([CH]C(N)=O)C(=O)CN | CN([CH-]C(N)=O)C(=O)CN | 45.6 |
| CN([CH]C(N)=O)C(=O)CC(C)(C)C | CN([CH-]C(N)=O)C(=O)CC(C)(C)C | 46.7 |
| CN([CH]C(N)=O)C(=O)CC1CC1 | CN([CH-]C(N)=O)C(=O)CC1CC1 | 46.8 |
| CN(CC(N)=O)C(=O)[CH]C(C)(C)C | CN(CC(N)=O)C(=O)[CH-]C(C)(C)C | 48.2 |
| CN([CH]C(N)=O)C(=O)CBr | CN([CH-]C(N)=O)C(=O)CBr | 48.8 |
| CN(CC(F)(F)F)C(=O)[CH]P(C)C | CN(CC(F)(F)F)C(=O)[CH-]P(C)C | 48.8 |
| CN(CC(N)=O)C(=O)[CH]CN | CN(CC(N)=O)C(=O)[CH-]CN | 49.9 |
| CN([CH]C(N)=O)C(=O)CCl | CN([CH-]C(N)=O)C(=O)CCl | 51.1 |
| CN([CH]C(N)=O)C(=O)CC(F)(F)F | CN([CH-]C(N)=O)C(=O)CC(F)(F)F | 51.3 |
| CN([CH]C(N)=O)C(=O)CC=O | CN([CH-]C(N)=O)C(=O)CC=O | 51.5 |
| CN([CH]C(N)=O)C(=O)CC(=O)O | CN([CH-]C(N)=O)C(=O)CC(=O)O | 52.1 |
| CN(CC(N)=O)C(=O)[CH]Cl | CN(CC(N)=O)C(=O)[CH-]Cl | 52.3 |
| CN(CC(N)=O)C(=O)[CH]Br | CN(CC(N)=O)C(=O)[CH-]Br | 54.7 |
| [CH2]S(=O)(=O)CC(=O)N(C)CC(F)(F)F | [CH2-]S(=O)(=O)CC(=O)N(C)CC(F)(F)F | 61.1 |
| CN(CC(F)(F)F)C(=O)C[S] | CN(CC(F)(F)F)C(=O)C[S-] | 63.6 |
| CN(CC(N)=O)C(=O)[CH]C(F)(F)F | CN(CC(N)=O)C(=O)[CH-]C(F)(F)F | 68.7 |
| CN(CC(N)=O)C(=O)[CH]C=O | CN(CC(N)=O)C(=O)[CH-]C=O | 70.7 |
| CN(CC([NH])=O)C(=O)CCN | CN(CC([NH-])=O)C(=O)CCN | 75.2 |
| CN(CC(F)(F)F)C(=O)[CH]S(C)(=O)=O | CN(CC(F)(F)F)C(=O)[CH-]S(C)(=O)=O | 75.3 |
| CN(CC(N)=O)C(=O)[CH]C(=O)O | CN(CC(N)=O)C(=O)[CH-]C(=O)O | 75.8 |
| CN(CC([NH])=O)C(=O)CC(C)(C)C | CN(CC([NH-])=O)C(=O)CC(C)(C)C | 77.1 |
| CN(CC([NH])=O)C(=O)CC1CC1 | CN(CC([NH-])=O)C(=O)CC1CC1 | 78.2 |
| CN(CC([NH])=O)C(=O)CN | CN(CC([NH-])=O)C(=O)CN | 79.6 |
| CN(CC([NH])=O)C(=O)CCl | CN(CC([NH-])=O)C(=O)CCl | 79.9 |
| CN(CC([NH])=O)C(=O)CC(F)(F)F | CN(CC([NH-])=O)C(=O)CC(F)(F)F | 82.2 |
| CN(CC([NH])=O)C(=O)CBr | CN(CC([NH-])=O)C(=O)CBr | 82.6 |
| CN(CC([NH])=O)C(=O)CC=O | CN(CC([NH-])=O)C(=O)CC=O | 82.8 |
| CN(CC([NH])=O)C(=O)CC(=O)O | CN(CC([NH-])=O)C(=O)CC(=O)O | 83.6 |
| CN(CC(N)=O)C(=O)CC([O])=O | CN(CC(N)=O)C(=O)CC(=O)[O-] | 102.8 |